# Conformers of CN[C@@H]1N[C@H]2NC[C@@H](S)C[C@]2(C(=O)OC)[C@@H]1Cc1ccncc1 (calculated, gas phase, atoms numbered as in the SMILES, hydrogens last, machine-learned potential, ±0.1 kcal/mol)

conformer  shape                                                                                                                                                                                                                relative energy (kcal/mol)
1          C1-N2-C3-N4 -70°; C7-C8-S9-H35 165°; C10-C11-C12-O13 -60°; C11-C12-O14-C15 -179°; C11-C16-C17-C18 172°; N4 on C5 equatorial; S9 on C8 axial; C12 on C11 axial; C16 on C11 equatorial                                 0.00
2          C1-N2-C3-N4 -66°; C7-C8-S9-H35 65°; C10-C11-C12-O13 0°; C11-C12-O14-C15 -178°; C11-C16-C17-C18 171°                                                                                                                  0.48
3          C1-N2-C3-N4 -74°; C7-C8-S9-H35 45°; C10-C11-C12-O13 115°; C11-C12-O14-C15 176°; C11-C16-C17-C18 -54°; N4 on C5 equatorial; S9 on C8 axial; C12 on C11 axial; C16 on C11 equatorial; hydrogen bond N6-H···O13 2.23 Å  1.82
4          C1-N2-C3-N4 -69°; C7-C8-S9-H35 -67°; C10-C11-C12-O13 -174°; C11-C12-O14-C15 177°; C11-C16-C17-C18 64°                                                                                                                1.83
5          C1-N2-C3-N4 -69°; C7-C8-S9-H35 -70°; C10-C11-C12-O13 -2°; C11-C12-O14-C15 -178°; C11-C16-C17-C18 66°                                                                                                                 2.32